Bond dissociation enthalpies of O=C(O)C1CN1 (calculated, isolated molecules, 298.15 K, from a machine-learned potential, ±0.018 eV)

bond: radicals formed; bond dissociation enthalpy (eV)
- C-O: O=[C]C1CN1 + hydroxyl radical, [OH]; 4.781
- C-C: O=[C]O + [CH]1CN1; 4.359
- O-H: [O]C(=O)C1CN1 + hydrogen atom, [H]; 4.811
- C-H: O=C(O)[C]1CN1 + hydrogen atom, [H]; 4.524
- C-H: O=C(O)C1[CH]N1 + hydrogen atom, [H]; 4.563
- N-H: O=C(O)C1C[N]1 + hydrogen atom, [H]; 4.214